**Effects of one substituent (computed, isolated molecules)**

**Length of the C-C bond**

{"substituent": "amino", "molecule": "N#Cc1ccc(CCN)cc1", "length_of_the_c_c_bond_angstrom": 1.527}
{"substituent": "methoxycarbonyl", "molecule": "COC(=O)CCc1ccc(C#N)cc1", "length_of_the_c_c_bond_angstrom": 1.527}
{"substituent": "dimethylamino", "molecule": "CN(C)CCc1ccc(C#N)cc1", "length_of_the_c_c_bond_angstrom": 1.527}
{"substituent": "H", "molecule": "CCc1ccc(C#N)cc1", "length_of_the_c_c_bond_angstrom": 1.528}
{"substituent": "carbamoyl", "molecule": "N#Cc1ccc(CCC(N)=O)cc1", "length_of_the_c_c_bond_angstrom": 1.529}
{"substituent": "isopropyl", "molecule": "CC(C)CCc1ccc(C#N)cc1", "length_of_the_c_c_bond_angstrom": 1.533}
{"substituent": "methoxymethyl", "molecule": "COCCCc1ccc(C#N)cc1", "length_of_the_c_c_bond_angstrom": 1.533}
{"substituent": "ethynyl", "molecule": "C#CCCc1ccc(C#N)cc1", "length_of_the_c_c_bond_angstrom": 1.538}
{"substituent": "propynyl", "molecule": "CC#CCCc1ccc(C#N)cc1", "length_of_the_c_c_bond_angstrom": 1.538}
{"substituent": "4-cyanophenyl", "molecule": "N#Cc1ccc(CCc2ccc(C#N)cc2)cc1", "length_of_the_c_c_bond_angstrom": 1.541}

{"substituent": "H", "molecule": "CC(=O)OCN(C)C", "length_of_the_c_c_bond_angstrom": 1.500}
{"substituent": "methylthio", "molecule": "CSCC(=O)OCN(C)C", "length_of_the_c_c_bond_angstrom": 1.504}
{"substituent": "tert-butyl", "molecule": "CN(C)COC(=O)CC(C)(C)C", "length_of_the_c_c_bond_angstrom": 1.506}
{"substituent": "hydroxymethyl", "molecule": "CN(C)COC(=O)CCO", "length_of_the_c_c_bond_angstrom": 1.506}
{"substituent": "mercapto", "molecule": "CN(C)COC(=O)CS", "length_of_the_c_c_bond_angstrom": 1.506}
{"substituent": "methyl", "molecule": "CCC(=O)OCN(C)C", "length_of_the_c_c_bond_angstrom": 1.506}
{"substituent": "carboxy", "molecule": "CN(C)COC(=O)CC(=O)O", "length_of_the_c_c_bond_angstrom": 1.507}
{"substituent": "isopropyl", "molecule": "CC(C)CC(=O)OCN(C)C", "length_of_the_c_c_bond_angstrom": 1.507}
{"substituent": "benzyl", "molecule": "CN(C)COC(=O)CCc1ccccc1", "length_of_the_c_c_bond_angstrom": 1.509}
{"substituent": "hydroxy", "molecule": "CN(C)COC(=O)CO", "length_of_the_c_c_bond_angstrom": 1.509}
{"substituent": "methylsulfonyl", "molecule": "CN(C)COC(=O)CS(C)(=O)=O", "length_of_the_c_c_bond_angstrom": 1.509}
{"substituent": "vinyl", "molecule": "C=CCC(=O)OCN(C)C", "length_of_the_c_c_bond_angstrom": 1.510}
{"substituent": "chloro", "molecule": "CN(C)COC(=O)CCl", "length_of_the_c_c_bond_angstrom": 1.511}
{"substituent": "4-pyridyl", "molecule": "CN(C)COC(=O)Cc1ccncc1", "length_of_the_c_c_bond_angstrom": 1.513}
{"substituent": "fluoro", "molecule": "CN(C)COC(=O)CF", "length_of_the_c_c_bond_angstrom": 1.513}
{"substituent": "trifluoromethyl", "molecule": "CN(C)COC(=O)CC(F)(F)F", "length_of_the_c_c_bond_angstrom": 1.514}
{"substituent": "amino", "molecule": "CN(C)COC(=O)CN", "length_of_the_c_c_bond_angstrom": 1.517}
{"substituent": "methoxy", "molecule": "COCC(=O)OCN(C)C", "length_of_the_c_c_bond_angstrom": 1.520}
{"substituent": "cyano", "molecule": "CN(C)COC(=O)CC#N", "length_of_the_c_c_bond_angstrom": 1.521}
{"substituent": "dimethylamino", "molecule": "CN(C)COC(=O)CN(C)C", "length_of_the_c_c_bond_angstrom": 1.523}

**Length of the C=O bond**

{"substituent": "nitrooxy", "molecule": "O=CCOC(=O)CO[N+](=O)[O-]", "length_of_the_c_o_bond_angstrom": 1.196}
{"substituent": "acetoxy", "molecule": "CC(=O)OCC(=O)OCC=O", "length_of_the_c_o_bond_angstrom": 1.197}
{"substituent": "methoxy", "molecule": "COCC(=O)OCC=O", "length_of_the_c_o_bond_angstrom": 1.198}
{"substituent": "cyano", "molecule": "N#CCC(=O)OCC=O", "length_of_the_c_o_bond_angstrom": 1.198}
{"substituent": "azido", "molecule": "[N-]=[N+]=NCC(=O)OCC=O", "length_of_the_c_o_bond_angstrom": 1.199}
{"substituent": "azidocarbonyl", "molecule": "[N-]=[N+]=NC(=O)CC(=O)OCC=O", "length_of_the_c_o_bond_angstrom": 1.199}
{"substituent": "2-furyl", "molecule": "O=CCOC(=O)Cc1ccco1", "length_of_the_c_o_bond_angstrom": 1.201}
{"substituent": "cyclopropyl", "molecule": "O=CCOC(=O)CC1CC1", "length_of_the_c_o_bond_angstrom": 1.201}
{"substituent": "carbamoyl", "molecule": "NC(=O)CC(=O)OCC=O", "length_of_the_c_o_bond_angstrom": 1.201}
{"substituent": "dimethylamino", "molecule": "CN(C)CC(=O)OCC=O", "length_of_the_c_o_bond_angstrom": 1.201}
{"substituent": "methoxycarbonyl", "molecule": "COC(=O)CC(=O)OCC=O", "length_of_the_c_o_bond_angstrom": 1.202}
{"substituent": "amino", "molecule": "NCC(=O)OCC=O", "length_of_the_c_o_bond_angstrom": 1.202}
{"substituent": "formyl", "molecule": "O=CCOC(=O)CC=O", "length_of_the_c_o_bond_angstrom": 1.202}
{"substituent": "aminomethyl", "molecule": "NCCC(=O)OCC=O", "length_of_the_c_o_bond_angstrom": 1.202}
{"substituent": "ethyl", "molecule": "CCCC(=O)OCC=O", "length_of_the_c_o_bond_angstrom": 1.202}
{"substituent": "acetyl", "molecule": "CC(=O)CC(=O)OCC=O", "length_of_the_c_o_bond_angstrom": 1.202}
{"substituent": "benzyl", "molecule": "O=CCOC(=O)CCc1ccccc1", "length_of_the_c_o_bond_angstrom": 1.203}
{"substituent": "acetamido", "molecule": "CC(=O)NCC(=O)OCC=O", "length_of_the_c_o_bond_angstrom": 1.203}
{"substituent": "tert-butyl", "molecule": "CC(C)(C)CC(=O)OCC=O", "length_of_the_c_o_bond_angstrom": 1.203}
{"substituent": "carboxy", "molecule": "O=CCOC(=O)CC(=O)O", "length_of_the_c_o_bond_angstrom": 1.210}